# Electron affinities of radicals (computed, isolated molecules, 298.15 K, from a machine-learned potential, ±1.9 kJ/mol)

radical: anion; electron affinity (kJ/mol)
[C]#Cc1cscc1C: [C-]#Cc1cscc1C; 302